## Calculated geometry (gas phase, Å, at the energy minimum)

### C#C[C@@]12CCN[C@@H]1CSCS2, C8H11NS2

Rotational constants (GHz): 1.101, 0.870, 0.723

22
C#C[C@@]12CCN[C@@H]1CSCS2
H -3.57 -1.74 -1.11
S -0.08 2.75 -0.16
C -1.23 1.94 0.96
H -1.46 2.64 1.76
S -0.56 0.47 1.75
C 2.05 -1.03 0.59
H -2.15 1.69 0.44
C 0.66 -1.69 0.72
C -0.32 -0.59 0.28
H 2.75 -1.72 0.12
C 0.04 1.41 -1.37
H 0.55 -0.61 -1.65
C -1.59 -1.06 -0.24
H 0.72 1.77 -2.14
C -2.64 -1.41 -0.71
C 0.55 0.10 -0.81
H 1.92 0.99 0.33
H 0.44 -2.05 1.73
N 1.88 0.17 -0.26
H 0.55 -2.53 0.03
H 2.45 -0.74 1.55
H -0.95 1.26 -1.82

### C#C[C@@]12CCN[C@H]1CSCS2, C8H11NS2

Rotational constants (GHz): 1.259, 0.774, 0.682

22
C#C[C@@]12CCN[C@H]1CSCS2
H 0.64 -0.90 -2.69
C 0.91 0.33 0.20
C -2.32 0.43 -1.25
H 1.61 -0.13 0.92
H 1.01 -2.34 -0.04
H -1.66 0.30 3.37
H 2.13 -1.51 -1.96
H 1.41 2.37 0.69
C 1.19 -1.00 -1.75
S -0.83 -1.19 1.73
H -3.14 0.84 -1.79
H -0.37 -2.44 -1.16
H -2.12 0.83 1.74
H -0.24 2.14 0.09
C -1.30 0.45 2.35
S 0.03 1.66 2.45
N 1.41 0.34 -1.17
H 2.39 0.61 -1.19
C 0.37 -1.77 -0.71
C -0.28 -0.64 0.10
C -1.39 -0.05 -0.65
C 0.54 1.71 0.71

### CC(=O)N1CCC(C)CC1, C8H15NO

Rotational constants (GHz): 2.560, 0.865, 0.745

25
CC(=O)N1CCC(C)CC1
C -0.43 1.55 0.47
H 0.61 2.07 -1.36
H 0.51 1.56 1.04
H 1.87 -2.09 -2.30
C -1.60 0.61 2.50
H 0.12 -2.02 -0.97
C -0.36 -1.07 -0.77
H -1.01 1.41 -1.60
H -0.91 2.52 0.61
H 0.22 -1.04 1.30
H -2.25 -0.18 2.87
C -0.70 -0.93 0.71
H -1.29 -1.04 -1.35
H -0.66 0.57 3.06
C 2.40 -1.48 -1.57
N 0.49 0.02 -1.20
H 3.44 -1.38 -1.86
O 2.52 0.90 -1.68
C 1.82 -0.08 -1.49
H -1.37 -1.73 1.02
C -1.32 0.43 1.01
H -2.28 0.48 0.47
C -0.10 1.34 -1.00
H 2.34 -1.99 -0.61
H -2.07 1.57 2.70

### N#CC[C@@](N)(C#N)CC(F)F, C6H7F2N3

Rotational constants (GHz): 1.733, 0.695, 0.574

18
N#CC[C@@](N)(C#N)CC(F)F
C -1.14 -1.77 -0.26
H 2.02 -0.87 -0.38
N 0.89 3.25 -1.33
C 0.24 2.40 -0.90
N 1.67 1.27 2.31
H -0.56 -2.00 -1.15
H 0.33 -1.68 1.25
H 1.84 0.53 -1.18
H -1.24 1.63 0.37
C 1.10 0.83 1.40
C 0.41 0.21 0.24
N 1.33 -0.25 -0.78
H -1.08 0.82 -1.19
C -0.38 -0.99 0.79
C -0.53 1.27 -0.38
F -2.25 -1.08 -0.64
H -1.08 -0.67 1.56
F -1.57 -2.93 0.29

### NC(=O)[C@@H](O)[C@H]1C[C@H](O)c2csnc21, C8H10N2O3S

Rotational constants (GHz): 1.033, 0.437, 0.327

24
NC(=O)[C@@H](O)[C@H]1C[C@H](O)c2csnc21
O -1.10 -2.31 0.37
H -1.85 -1.82 0.03
H -0.15 -0.03 1.40
H 1.40 3.13 0.93
O 0.50 2.98 0.64
H -0.00 -3.40 1.80
N 0.95 -3.12 1.68
C -1.19 0.51 -0.37
O 2.41 -1.90 0.44
H 0.27 -1.74 -1.08
S -3.23 1.21 -1.44
C -0.03 -0.14 0.32
C -1.95 2.34 -1.50
H 1.70 -3.59 2.17
C 1.14 0.74 -0.20
H -2.06 3.30 -1.98
C 0.08 -1.63 -0.01
H 1.08 2.63 -1.32
H 1.97 0.80 0.50
N -2.40 0.05 -0.60
C -0.87 1.79 -0.86
C 0.54 2.13 -0.51
C 1.27 -2.24 0.72
H 1.53 0.31 -1.12

### CN(C)[C@@H]1C[C@H]([N+](=O)[O-])OC1=O, C6H10N2O4

Rotational constants (GHz): 1.230, 0.937, 0.731

22
CN(C)[C@@H]1C[C@H]([N+](=O)[O-])OC1=O
C 1.54 -0.99 0.13
N 1.02 1.89 -1.09
C 0.62 0.91 1.18
H -2.85 -0.01 -0.44
H -1.17 -2.53 -0.39
H -0.05 -1.88 -1.60
O 0.43 2.93 -0.86
H -2.42 -0.88 1.04
H -0.19 1.63 1.20
N -0.82 -0.43 -0.28
O 1.15 1.34 -2.16
C 1.67 1.27 0.15
C -2.10 -0.10 0.33
H -2.04 0.84 0.87
C -0.95 -1.67 -1.04
H -0.04 -1.16 1.57
H 1.10 0.88 2.16
C 0.22 -0.49 0.74
H 2.40 2.01 0.46
O 2.32 0.09 -0.20
O 1.91 -2.11 -0.03
H -1.77 -1.55 -1.74